Tautomers, calculated (isolated molecules, 298.15 K, ±2 kJ/mol)

tautomer A: tautomer B; ΔH (A to B) (kJ/mol); ΔG (A to B) (kJ/mol)
C[Si](C)(C)C=C(O)SCC#N: C[Si](C)(C)CC(=O)SCC#N; -85.9; -85.3
C[Si](C)(C)C=C(O)SCCl: C[Si](C)(C)CC(=O)SCCl; -81.9; -80.5